**Bonds broken and formed (computed, isolated molecules, 298.15 K, bond dissociation enthalpies in kcal/mol, ±0.5 kcal/mol)**

O=C(O)c1ccc2nc(F)[nH]c2c1 + [H][H] → F + O=C(O)c1ccc2nc[nH]c2c1; broken F-C in O=C(O)c1ccc2nc(F)[nH]c2c1 130.0, H-H in [H][H] 104.1; formed F-H in F 136.3, C-H in O=C(O)c1ccc2nc[nH]c2c1 116.0; ΔH 234.1 - 252.3 = -18.2 kcal/mol

N#CCOCO + Cl → N#CCOCCl + O; broken C-O in N#CCOCO 99.4, Cl-H in Cl 103.0; formed C-Cl in N#CCOCCl 83.9, O-H in O 118.6; ΔH 202.4 - 202.5 = -0.1 kcal/mol

COc1ccc(CC(CO)CCl)cc1 + CCl → COc1ccc(C)cc1 + OCC(CCl)CCl; broken C-C in COc1ccc(CC(CO)CCl)cc1 105.2, C-Cl in CCl 83.6; formed C-C in COc1ccc(C)cc1 103.7, C-Cl in OCC(CCl)CCl 84.8; ΔH 188.8 - 188.5 = 0.3 kcal/mol

NC(=O)C1CC(=O)N(F)C1 + C → CN1CC(C(N)=O)CC1=O + F; broken N-F in NC(=O)C1CC(=O)N(F)C1 69.4, C-H in C 104.7; formed N-C in CN1CC(C(N)=O)CC1=O 93.4, F-H in F 136.3; ΔH 174.1 - 229.7 = -55.6 kcal/mol